# Bonds broken and formed (computed, gas phase, 298.15 K, bond dissociation enthalpies in kcal/mol, ±0.5 kcal/mol)

C=CC(C)CCN + S -> C=CC(C)S + CCN: ΔH 3.3 kcal/mol
  broken: C-C in C=CC(C)CCN 73.9, S-H in S 90.9
  formed: C-S in C=CC(C)S 59.8, C-H in CCN 101.7